## Conformers of CN1[C@@](Cl)(C(F)(F)F)[C@H](NN)C[C@@]1(O)Cl (calculated, isolated molecules, atoms numbered as in the SMILES, hydrogens last, from a machine-learned potential, ±0.1 kcal/mol)

| conformer | shape | energy above the lowest (kcal/mol) |
| --- | --- | --- |
| 1 | N2-C3-C5-F6 171°; C3-C9-N10-N11 -78°; C9-N10-N11-H21 -148°; C12-C13-O14-H25 82° | 0.00 |
| 2 | N2-C3-C5-F6 174°; C3-C9-N10-N11 177°; C9-N10-N11-H21 -149°; C12-C13-O14-H25 162° | 1.99 |
| 3 | N2-C3-C5-F6 -68°; C3-C9-N10-N11 -77°; C9-N10-N11-H21 -149°; C12-C13-O14-H25 -54° | 2.42 |
| 4 | N2-C3-C5-F6 -69°; C3-C9-N10-N11 -75°; C9-N10-N11-H21 -84°; C12-C13-O14-H25 162° | 2.46 |
| 5 | N2-C3-C5-F6 170°; C3-C9-N10-N11 171°; C9-N10-N11-H21 -33°; C12-C13-O14-H25 161° | 2.79 |